**Computed reaction enthalpies from bond strengths (isolated molecules, 298.15 K, bond dissociation enthalpies in kJ/mol, ±2 kJ/mol)**

CS(=O)(=O)CC(N)CC(F)(F)F + chloromethane (CCl) → CC(F)(F)F + CS(=O)(=O)CC(N)CCl: ΔH -18.8 kJ/mol
  broken: C-C in CS(=O)(=O)CC(N)CC(F)(F)F 421.8, C-Cl in chloromethane (CCl) 349.7
  formed: C-C in CC(F)(F)F 430.4, C-Cl in CS(=O)(=O)CC(N)CCl 359.9

CSCC#CCCO + water (O) → CSCC#CO + ethanol (CCO): ΔH 92.5 kJ/mol
  broken: C-C in CSCC#CCCO 529.2, O-H in water (O) 496.4
  formed: C-O in CSCC#CO 506.8, C-H in ethanol (CCO) 426.3